Bond lengths and angles, calculated (gas phase, atoms numbered as in the SMILES, hydrogens last)

COCC(=O)/C=C\C(F)(F)F:

bond	length (Å)
C1-O2	1.411
O2-C3	1.400
C3-C4	1.515
C4=O5	1.210
C4-C6	1.498
C6=C7	1.331
C7-C8	1.493
C8-F9	1.336
C8-F10	1.336
C8-F11	1.341
C1-H12	1.093
C1-H13	1.085
C1-H14	1.093
C3-H15	1.095
C3-H16	1.096
C6-H17	1.083
C7-H18	1.081

angle	value (degrees)
C1-O2-C3	111.7
O2-C3-C4	110.3
C3-C4-O5	120.0
C3-C4-C6	120.7
O5-C4-C6	119.2
C4-C6-C7	129.1
C6-C7-C8	126.6
C7-C8-F9	113.4
C7-C8-F10	112.0
C7-C8-F11	109.7
F9-C8-F10	107.7
F9-C8-F11	106.9
F10-C8-F11	106.7

COCC(=O)/C=C/CN:

bond	length (Å)
C1-O2	1.410
O2-C3	1.405
C3-C4	1.517
C4=O5	1.215
C4-C6	1.480
C6=C7	1.336
C7-C8	1.499
C8-N9	1.451
C1-H10	1.094
C1-H11	1.094
C1-H12	1.085
C3-H13	1.096
C3-H14	1.096
C6-H15	1.079
C7-H16	1.086
C8-H17	1.093
C8-H18	1.093
N9-H19	1.011
N9-H20	1.011

angle	value (degrees)
C1-O2-C3	111.3
O2-C3-C4	111.8
C3-C4-O5	118.0
C3-C4-C6	118.7
O5-C4-C6	123.4
C4-C6-C7	120.0
C6-C7-C8	125.6
C7-C8-N9	118.0

COCC(=O)/C=C\CN:

bond	length (Å)
C1-O2	1.414
O2-C3	1.404
C3-C4	1.524
C4=O5	1.219
C4-C6	1.476
C6=C7	1.343
C7-C8	1.507
C8-N9	1.462
C1-H10	1.093
C1-H11	1.094
C1-H12	1.085
C3-H13	1.091
C3-H14	1.094
C6-H15	1.082
C7-H16	1.085
C8-H17	1.088
C8-H18	1.089
N9-H19	1.012
N9-H20	1.012

angle	value (degrees)
C1-O2-C3	111.7
O2-C3-C4	114.3
C3-C4-O5	119.4
C3-C4-C6	116.9
O5-C4-C6	123.6
C4-C6-C7	124.0
C6-C7-C8	126.5
C7-C8-N9	114.4

COCC(=O)/C=C/OC(F)(F)F:

bond	length (Å)
C1-O2	1.411
O2-C3	1.403
C3-C4	1.516
C4=O5	1.215
C4-C6	1.476
C6=C7	1.331
C7-O8	1.371
O8-C9	1.355
C9-F10	1.331
C9-F11	1.315
C9-F12	1.331
C1-H13	1.085
C1-H14	1.093
C1-H15	1.093
C3-H16	1.096
C3-H17	1.096
C6-H18	1.078
C7-H19	1.081

angle	value (degrees)
C1-O2-C3	111.4
O2-C3-C4	111.3
C3-C4-O5	118.7
C3-C4-C6	118.1
O5-C4-C6	123.2
C4-C6-C7	118.1
C6-C7-O8	120.0
C7-O8-C9	115.6
O8-C9-F10	111.9
O8-C9-F11	107.7
O8-C9-F12	111.9
F10-C9-F11	109.0
F10-C9-F12	107.3
F11-C9-F12	109.0